## Effects of one substituent, computed (isolated molecules, 298.15 K, ±0.02 eV)

### Bond dissociation enthalpy

| substituent | molecule | product | bond dissociation enthalpy (eV) |
| --- | --- | --- | --- |
| H | FC1CNCCO1 | FC1CNC[CH]O1 + [H] | 4.147 |
| hydroxy | ON1CCOC(F)C1 | ON1C[CH]OC(F)C1 + [H] | 4.183 |
| carbamoyl | NC(=O)N1CCOC(F)C1 | NC(=O)N1C[CH]OC(F)C1 + [H] | 4.236 |
| trifluoromethyl | FC1CN(C(F)(F)F)CCO1 | FC1CN(C(F)(F)F)C[CH]O1 + [H] | 4.237 |
| dimethylamino | CN(C)N1CCOC(F)C1 | CN(C)N1C[CH]OC(F)C1 + [H] | 4.240 |
| methylsulfonyl | CS(=O)(=O)N1CCOC(F)C1 | CS(=O)(=O)N1C[CH]OC(F)C1 + [H] | 4.254 |
| methoxycarbonyl | COC(=O)N1CCOC(F)C1 | COC(=O)N1C[CH]OC(F)C1 + [H] | 4.264 |
| methylthio | CSN1CCOC(F)C1 | CSN1C[CH]OC(F)C1 + [H] | 4.273 |
| carboxy | O=C(O)N1CCOC(F)C1 | O=C(O)N1C[CH]OC(F)C1 + [H] | 4.277 |
| bromo | FC1CN(Br)CCO1 | FC1CN(Br)C[CH]O1 + [H] | 4.277 |
| fluoro | FC1CN(F)CCO1 | FC1CN(F)C[CH]O1 + [H] | 4.278 |
| amino | NN1CCOC(F)C1 | NN1C[CH]OC(F)C1 + [H] | 4.282 |
| benzyl | FC1CN(Cc2ccccc2)CCO1 | FC1CN(Cc2ccccc2)C[CH]O1 + [H] | 4.285 |
| cyclopropyl | FC1CN(C2CC2)CCO1 | FC1CN(C2CC2)C[CH]O1 + [H] | 4.287 |
| methyl | CN1CCOC(F)C1 | CN1C[CH]OC(F)C1 + [H] | 4.288 |
| isopropyl | CC(C)N1CCOC(F)C1 | CC(C)N1C[CH]OC(F)C1 + [H] | 4.289 |
| tert-butyl | CC(C)(C)N1CCOC(F)C1 | CC(C)(C)N1C[CH]OC(F)C1 + [H] | 4.290 |
| aminomethyl | NCN1CCOC(F)C1 | NCN1C[CH]OC(F)C1 + [H] | 4.290 |
| methoxy | CON1CCOC(F)C1 | CON1C[CH]OC(F)C1 + [H] | 4.291 |
| hydroxymethyl | OCN1CCOC(F)C1 | OCN1C[CH]OC(F)C1 + [H] | 4.292 |
| ethyl | CCN1CCOC(F)C1 | CCN1C[CH]OC(F)C1 + [H] | 4.292 |
| mercapto | FC1CN(S)CCO1 | FC1CN(S)C[CH]O1 + [H] | 4.293 |
| chloro | FC1CN(Cl)CCO1 | FC1CN(Cl)C[CH]O1 + [H] | 4.298 |
| phenyl | FC1CN(c2ccccc2)CCO1 | FC1CN(c2ccccc2)C[CH]O1 + [H] | 4.301 |
| vinyl | C=CN1CCOC(F)C1 | C=CN1C[CH]OC(F)C1 + [H] | 4.301 |
| ethynyl | C#CN1CCOC(F)C1 | C#CN1C[CH]OC(F)C1 + [H] | 4.302 |
| cyano | N#CN1CCOC(F)C1 | N#CN1C[CH]OC(F)C1 + [H] | 4.305 |
| acetyl | CC(=O)N1CCOC(F)C1 | CC(=O)N1C[CH]OC(F)C1 + [H] | 4.305 |
| nitro | O=[N+]([O-])N1CCOC(F)C1 | O=[N+]([O-])N1C[CH]OC(F)C1 + [H] | 4.308 |
| formyl | O=CN1CCOC(F)C1 | O=CN1C[CH]OC(F)C1 + [H] | 4.308 |
| acetoxy | CC(=O)ON1CCOC(F)C1 | CC(=O)ON1C[CH]OC(F)C1 + [H] | 4.347 |

| substituent | molecule | product | bond dissociation enthalpy (eV) |
| --- | --- | --- | --- |
| phenyl | CC(C)(C)CCCCCc1ccccc1 | CC(C)(C)C[CH]CCCc1ccccc1 + [H] | 4.222 |
| carbamoyl | CC(C)(C)CCCCCC(N)=O | CC(C)(C)C[CH]CCCC(N)=O + [H] | 4.227 |
| ethynyl | C#CCCCCCC(C)(C)C | C#CCCC[CH]CC(C)(C)C + [H] | 4.228 |
| fluoro | CC(C)(C)CCCCCF | CC(C)(C)C[CH]CCCF + [H] | 4.229 |
| acetyl | CC(=O)CCCCCC(C)(C)C | CC(=O)CCC[CH]CC(C)(C)C + [H] | 4.232 |
| methylsulfonyl | CC(C)(C)CCCCCS(C)(=O)=O | CC(C)(C)C[CH]CCCS(C)(=O)=O + [H] | 4.234 |
| acetamido | CC(=O)NCCCCCC(C)(C)C | CC(=O)NCCC[CH]CC(C)(C)C + [H] | 4.241 |
| acetoxy | CC(=O)OCCCCCC(C)(C)C | CC(=O)OCCC[CH]CC(C)(C)C + [H] | 4.242 |
| ethyl | CCCCCCCC(C)(C)C | CCCCC[CH]CC(C)(C)C + [H] | 4.242 |
| bromo | CC(C)(C)CCCCCBr | CC(C)(C)C[CH]CCCBr + [H] | 4.243 |
| methoxy | COCCCCCC(C)(C)C | COCCC[CH]CC(C)(C)C + [H] | 4.254 |
| H | CCCCCC(C)(C)C | CCC[CH]CC(C)(C)C + [H] | 4.259 |
| isopropyl | CC(C)CCCCCC(C)(C)C | CC(C)CCC[CH]CC(C)(C)C + [H] | 4.260 |
| amino | CC(C)(C)CCCCCN | CC(C)(C)C[CH]CCCN + [H] | 4.260 |
| formyl | CC(C)(C)CCCCCC=O | CC(C)(C)C[CH]CCCC=O + [H] | 4.261 |
| vinyl | C=CCCCCCC(C)(C)C | C=CCCC[CH]CC(C)(C)C + [H] | 4.261 |
| cyclopropyl | CC(C)(C)CCCCCC1CC1 | CC(C)(C)C[CH]CCCC1CC1 + [H] | 4.261 |
| dimethylamino | CN(C)CCCCCC(C)(C)C | CN(C)CCC[CH]CC(C)(C)C + [H] | 4.262 |
| cyano | CC(C)(C)CCCCCC#N | CC(C)(C)C[CH]CCCC#N + [H] | 4.266 |
| methyl | CCCCCCC(C)(C)C | CCCC[CH]CC(C)(C)C + [H] | 4.266 |
| benzyl | CC(C)(C)CCCCCCc1ccccc1 | CC(C)(C)C[CH]CCCCc1ccccc1 + [H] | 4.266 |
| chloro | CC(C)(C)CCCCCCl | CC(C)(C)C[CH]CCCCl + [H] | 4.267 |
| hydroxymethyl | CC(C)(C)CCCCCCO | CC(C)(C)C[CH]CCCCO + [H] | 4.267 |
| tert-butyl | CC(C)(C)CCCCCC(C)(C)C | CC(C)(C)C[CH]CCCC(C)(C)C + [H] | 4.267 |
| hydroxy | CC(C)(C)CCCCCO | CC(C)(C)C[CH]CCCO + [H] | 4.267 |
| mercapto | CC(C)(C)CCCCCS | CC(C)(C)C[CH]CCCS + [H] | 4.268 |
| methylthio | CSCCCCCC(C)(C)C | CSCCC[CH]CC(C)(C)C + [H] | 4.269 |
| carboxy | CC(C)(C)CCCCCC(=O)O | CC(C)(C)C[CH]CCCC(=O)O + [H] | 4.271 |
| methoxycarbonyl | COC(=O)CCCCCC(C)(C)C | COC(=O)CCC[CH]CC(C)(C)C + [H] | 4.274 |
| nitro | CC(C)(C)CCCCC[N+](=O)[O-] | CC(C)(C)C[CH]CCC[N+](=O)[O-] + [H] | 4.276 |
| aminomethyl | CC(C)(C)CCCCCCN | CC(C)(C)C[CH]CCCCN + [H] | 4.281 |
| trifluoromethyl | CC(C)(C)CCCCCC(F)(F)F | CC(C)(C)C[CH]CCCC(F)(F)F + [H] | 4.288 |

### Hydrolysis of the C(=O)-O bond with O

| substituent | molecule | product | reaction enthalpy (eV) |
| --- | --- | --- | --- |
| dimethylamino | CC(=O)COC(=O)CN(C)C | CC(=O)CO + CN(C)CC(=O)O | -0.007 |
| dimethoxyphosphoryloxy | COP(=O)(OC)OCC(=O)OCC(C)=O | CC(=O)CO + COP(=O)(OC)OCC(=O)O | -0.007 |
| amino | CC(=O)COC(=O)CN | CC(=O)CO + NCC(=O)O | 0.006 |
| H | CC(=O)COC(C)=O | CC(=O)CO + CC(=O)O | 0.032 |
| ethyl | CCCC(=O)OCC(C)=O | CC(=O)CO + CCCC(=O)O | 0.033 |
| hydroxy | CC(=O)COC(=O)CO | CC(=O)CO + O=C(O)CO | 0.034 |
| methyl | CCC(=O)OCC(C)=O | CC(=O)CO + CCC(=O)O | 0.034 |
| acetamido | CC(=O)COC(=O)CNC(C)=O | CC(=O)CO + CC(=O)NCC(=O)O | 0.036 |
| cyclopropyl | CC(=O)COC(=O)CC1CC1 | CC(=O)CO + O=C(O)CC1CC1 | 0.040 |
| fluoro | CC(=O)COC(=O)CF | CC(=O)CO + O=C(O)CF | 0.042 |
| vinyl | C=CCC(=O)OCC(C)=O | C=CCC(=O)O + CC(=O)CO | 0.044 |
| ethynyl | C#CCC(=O)OCC(C)=O | C#CCC(=O)O + CC(=O)CO | 0.044 |
| isopropyl | CC(=O)COC(=O)CC(C)C | CC(=O)CO + CC(C)CC(=O)O | 0.045 |
| hydroperoxy | CC(=O)COC(=O)COO | CC(=O)CO + O=C(O)COO | 0.046 |
| aminomethyl | CC(=O)COC(=O)CCN | CC(=O)CO + NCCC(=O)O | 0.046 |
| benzyl | CC(=O)COC(=O)CCc1ccccc1 | CC(=O)CO + O=C(O)CCc1ccccc1 | 0.050 |
| diazomethyl | CC(=O)COC(=O)CC=[N+]=[N-] | CC(=O)CO + [N-]=[N+]=CCC(=O)O | 0.051 |
| methoxy | COCC(=O)OCC(C)=O | CC(=O)CO + COCC(=O)O | 0.051 |
| chloro | CC(=O)COC(=O)CCl | CC(=O)CO + O=C(O)CCl | 0.051 |
| azidocarbonyl | CC(=O)COC(=O)CC(=O)N=[N+]=[N-] | CC(=O)CO + [N-]=[N+]=NC(=O)CC(=O)O | 0.054 |
| trifluoromethyl | CC(=O)COC(=O)CC(F)(F)F | CC(=O)CO + O=C(O)CC(F)(F)F | 0.055 |
| methylthio | CSCC(=O)OCC(C)=O | CC(=O)CO + CSCC(=O)O | 0.055 |
| formyl | CC(=O)COC(=O)CC=O | CC(=O)CO + O=CCC(=O)O | 0.056 |
| mercapto | CC(=O)COC(=O)CS | CC(=O)CO + O=C(O)CS | 0.058 |
| 4-(trifluoromethyl)phenyl | CC(=O)COC(=O)Cc1ccc(C(F)(F)F)cc1 | CC(=O)CO + O=C(O)Cc1ccc(C(F)(F)F)cc1 | 0.060 |
| methylsulfonyloxy | CC(=O)COC(=O)COS(C)(=O)=O | CC(=O)CO + CS(=O)(=O)OCC(=O)O | 0.061 |
| nitro | CC(=O)COC(=O)C[N+](=O)[O-] | CC(=O)CO + O=C(O)C[N+](=O)[O-] | 0.063 |
| carboxy | CC(=O)COC(=O)CC(=O)O | CC(=O)CO + O=C(O)CC(=O)O | 0.067 |
| bromo | CC(=O)COC(=O)CBr | CC(=O)CO + O=C(O)CBr | 0.069 |
| cyano | CC(=O)COC(=O)CC#N | CC(=O)CO + N#CCC(=O)O | 0.069 |
| hydroxymethyl | CC(=O)COC(=O)CCO | CC(=O)CO + O=C(O)CCO | 0.071 |
| acetyl | CC(=O)COC(=O)CC(C)=O | CC(=O)CC(=O)O + CC(=O)CO | 0.075 |
| tert-butyl | CC(=O)COC(=O)CC(C)(C)C | CC(=O)CO + CC(C)(C)CC(=O)O | 0.075 |
| methylsulfonyl | CC(=O)COC(=O)CS(C)(=O)=O | CC(=O)CO + CS(=O)(=O)CC(=O)O | 0.080 |
| phenyl | CC(=O)COC(=O)Cc1ccccc1 | CC(=O)CO + O=C(O)Cc1ccccc1 | 0.087 |
| dimethylphosphoryl | CC(=O)COC(=O)CP(C)(C)=O | CC(=O)CO + CP(C)(=O)CC(=O)O | 0.098 |
| carbamoyl | CC(=O)COC(=O)CC(N)=O | CC(=O)CO + NC(=O)CC(=O)O | 0.100 |
| trimethylsilyl | CC(=O)COC(=O)C[Si](C)(C)C | CC(=O)CO + C[Si](C)(C)CC(=O)O | 0.113 |
| dihydroxyboryl | CC(=O)COC(=O)CB(O)O | CC(=O)CO + O=C(O)CB(O)O | 0.131 |